Distorted molecules, computed positions (Å) and forces (eV/Å, ±0.009). Atoms in the order of the SMILES, hydrogens last

# C[S@@](=O)C=C=CC(N)=O

Energy above the relaxed shape: 0.355 eV

atom x y z Fx Fy Fz
C1 -1.485 1.713 -1.225 -0.046 0.128 -0.155
S2 -0.988 0.103 -1.838 0.464 0.546 -0.081
O3 0.495 0.150 -1.932 0.080 0.066 -0.264
C4 -1.309 -0.764 -0.343 -4.607 -3.890 -3.178
C5 -0.666 -0.588 0.708 2.462 1.168 3.238
C6 0.212 -0.275 1.624 0.119 -0.035 0.166
C7 1.613 -0.824 1.587 -0.068 -0.026 0.056
N8 2.093 -1.057 0.347 0.005 0.010 -0.058
O9 2.221 -1.030 2.619 0.021 0.008 0.001
H10 -2.554 1.702 -1.018 0.013 0.007 -0.004
H11 -1.252 2.431 -2.006 -0.020 0.044 -0.004
H12 -0.911 1.923 -0.325 0.015 -0.015 -0.012
H13 -2.043 -1.689 -0.468 1.567 2.024 0.243
H14 -0.035 0.345 2.475 -0.007 -0.025 0.022
H15 1.633 -0.680 -0.474 0.016 -0.018 0.027
H16 3.042 -1.378 0.278 -0.012 0.008 0.004

# OCCC[C@@H](O)[C@H](O)c1ccncc1

Energy above the relaxed shape: 0.644 eV

atom x y z Fx Fy Fz
O1 -0.038 -2.839 1.947 -0.464 -0.122 -0.569
C2 -0.569 -1.732 2.635 -0.821 0.811 -0.047
C3 -1.704 -1.134 1.812 1.907 -0.891 -1.934
C4 -1.220 -0.248 0.584 -2.587 -1.156 1.686
C5 -0.314 -0.949 -0.313 3.471 -1.176 -1.157
O6 -0.724 -2.267 -0.729 0.140 -0.227 1.661
C7 -0.049 -0.217 -1.644 -0.309 0.738 0.320
O8 0.853 -0.979 -2.427 0.478 3.326 -0.048
C9 0.558 1.141 -1.403 2.032 -0.241 0.235
C10 1.953 1.254 -1.195 -0.715 1.312 -0.243
C11 2.492 2.547 -0.944 -1.042 -1.905 -0.197
N12 1.755 3.621 -0.833 -1.043 1.378 -0.115
C13 0.420 3.514 -1.046 1.497 -0.070 0.437
C14 -0.167 2.320 -1.333 -2.223 -1.133 -0.214
H15 0.690 -3.146 2.454 0.890 -0.569 0.375
H16 -0.946 -2.037 3.622 0.167 0.097 -0.215
H17 0.177 -0.950 2.739 0.392 0.044 0.339
H18 -2.270 -0.546 2.442 -1.379 1.309 1.269
H19 -2.299 -1.964 1.453 -0.316 -0.054 -0.119
H20 -0.795 0.637 0.994 0.521 0.788 0.079
H21 -2.137 0.020 0.035 0.209 0.108 0.128
H22 0.739 -1.071 0.165 -1.559 0.299 -0.548
H23 -0.496 -2.837 0.059 -0.423 0.690 -1.191
H24 -1.045 -0.045 -2.114 0.528 -0.399 -0.134
H25 0.512 -1.817 -2.363 -1.053 -3.374 0.100
H26 2.613 0.423 -1.302 0.157 -0.486 0.025
H27 3.535 2.673 -0.800 0.825 0.034 0.097
H28 -0.168 4.395 -0.934 -0.162 0.543 -0.014
H29 -1.270 2.238 -1.456 0.882 0.326 -0.006

# FC1=C[C@@H]1c1ccc(Cl)cc1

Energy above the relaxed shape: 0.424 eV

atom x y z Fx Fy Fz
F1 1.258 -2.000 2.840 -0.001 -0.006 0.002
C2 1.080 -2.068 1.541 -0.014 0.009 0.026
C3 1.571 -2.337 0.387 0.014 0.007 -0.025
C4 0.123 -1.763 0.471 -0.015 0.009 -0.005
C5 -0.166 -0.365 0.034 -0.660 -0.226 -0.248
C6 -1.382 -0.070 -0.576 0.361 -0.875 0.356
C7 -1.679 1.220 -1.002 -3.885 -3.431 -0.966
C8 -0.818 2.144 -0.823 5.761 5.733 1.291
Cl9 -1.100 3.837 -1.330 -0.179 -0.862 0.112
C10 0.477 1.958 -0.201 -1.451 -1.061 -0.410
C11 0.758 0.665 0.217 0.302 0.756 -0.035
H12 2.339 -2.647 -0.294 0.003 -0.013 -0.004
H13 -0.702 -2.451 0.291 0.014 0.011 0.004
H14 -2.109 -0.858 -0.724 0.028 -0.002 0.012
H15 -2.622 1.446 -1.477 -0.053 -0.119 0.005
H16 1.191 2.756 -0.057 -0.251 0.091 -0.133
H17 1.708 0.455 0.691 0.024 -0.021 0.017